# Calculated conformers of C=C(C)[C@@H]1C(=O)NC(=O)[C@H]1c1ccc(OC)cc1 (isolated molecules, atoms numbered as in the SMILES, hydrogens last, ±0.1 kcal/mol)

conformer  shape                                                          relative energy (kcal/mol)
1          C1-C2-C4-C5 -136°; C8-C10-C11-C12 -145°; C13-C14-O15-C16 0°    0.00
2          C1-C2-C4-C5 -133°; C8-C10-C11-C12 -153°; C13-C14-O15-C16 179°  0.03
3          C1-C2-C4-C5 94°; C8-C10-C11-C12 78°; C13-C14-O15-C16 180°      0.44
4          C1-C2-C4-C5 94°; C8-C10-C11-C12 79°; C13-C14-O15-C16 0°        0.49
5          C1-C2-C4-C5 104°; C8-C10-C11-C12 40°; C13-C14-O15-C16 -180°    0.95